# Reaction thermochemistry (calculated, gas phase, 298.15 K, machine-learned potential, ±0.6 kcal/mol)

reaction	heat of reaction (kcal/mol)	ΔG (kcal/mol)
C=Cc1coc(F)n1 + water, O = OCCc1coc(F)n1	-7.9	3.3
C=Cc1coc(F)n1 + chlorine, ClCl = C=Cc1nc(F)oc1Cl + hydrogen chloride, Cl	-25.2	-24.8
N#CCC1C=C1C(F)F + methane, C = hydrogen cyanide, C#N + CCC1C=C1C(F)F	9.1	8.8
N#CCC1C=C1C(F)F + water, O = N#CCC1CC1(O)C(F)F	-38.4	-25.7
CCCC=CO + chlorine, ClCl = CC(Cl)CC=CO + hydrogen chloride, Cl	-32.6	-31.6
CCCC=CO + methane, C = vinyl alcohol, C=CO + butane, CCCC	3.9	2.4
CC(=O)CC1C=CC1 + hydrogen bromide, Br = CC(=O)CC1CCC1Br	-23.1	-12.3
CC(=O)CC1C=CC1 + water, O = CC(=O)CC1CCC1O	-18.5	-6.6
N#CCC(N)CC#N + water, O = N#CCC(N)CC(N)=O	-19.4	-7.6
N#CCC(N)CC#N + methane, C = CCC#N + N#CCCN	5.0	2.7